Computed conformers of C[C@H]([C@H]1OCC[C@@H]2CCCC[C@@H]2O1)N1CC[C@H]2OCC[C@H]21 (isolated molecules, atoms numbered as in the SMILES, hydrogens last, ±0.1 kcal/mol)

conformer	shape	energy above the lowest (kcal/mol)
1	C1-C2-C3-O4 -59°; C1-C2-N14-C15 43°	0.00
2	C1-C2-C3-O4 44°; C1-C2-N14-C15 41°	0.54
3	C1-C2-C3-O4 -58°; C1-C2-N14-C15 -56°	0.88
4	C1-C2-C3-O4 -63°; C1-C2-N14-C15 -173°	0.92
5	C1-C2-C3-O4 -57°; C1-C2-N14-C15 48°	1.15